Computed reaction energies (gas phase, 298.15 K, machine-learned potential, ±0.5 kcal/mol)

{"reaction": "N=C(O)CC(F)(F)F + hydrogen, [H][H] = NC(O)CC(F)(F)F", "type": "hydrogenation of the C=N bond", "reaction_enthalpy_kcal_per_mol": -15.6, "delta_g_kcal_per_mol": -6.9}
{"reaction": "N=C(O)CC(F)(F)F + methane, C = CCC(F)(F)F + N=CO", "type": "exchange of groups with methane", "reaction_enthalpy_kcal_per_mol": 3.1, "delta_g_kcal_per_mol": 1.3}
{"reaction": "N=C(O)CC1CO1 + methane, C = CC(=N)O + methyloxirane, CC1CO1", "type": "exchange of groups with methane", "reaction_enthalpy_kcal_per_mol": 1.6, "delta_g_kcal_per_mol": -0.5}
{"reaction": "N=C(O)CC1CO1 + chlorine, ClCl = N=C(O)CC1(Cl)CO1 + hydrogen chloride, Cl", "type": "chlorination of a saturated carbon", "reaction_enthalpy_kcal_per_mol": -30.4, "delta_g_kcal_per_mol": -29.7}
{"reaction": "N=C(O)CS + methane, C = CCS + N=CO", "type": "exchange of groups with methane", "reaction_enthalpy_kcal_per_mol": 7.5, "delta_g_kcal_per_mol": 5.6}
{"reaction": "N=C(O)CS + methane, C = CC(=N)O + methanethiol, CS", "type": "exchange of groups with methane", "reaction_enthalpy_kcal_per_mol": 2.3, "delta_g_kcal_per_mol": 0.1}
{"reaction": "N=C(O)C[N+](=O)[O-] + 3 hydrogen, [H][H] = N=C(O)CN + 2 water, O", "type": "reduction of the nitro group with hydrogen", "reaction_enthalpy_kcal_per_mol": -109.0, "delta_g_kcal_per_mol": -105.8}
{"reaction": "N=C(O)C[N+](=O)[O-] + hydrogen, [H][H] = NC(O)C[N+](=O)[O-]", "type": "hydrogenation of the C=N bond", "reaction_enthalpy_kcal_per_mol": -18.0, "delta_g_kcal_per_mol": -9.2}